Conformers, computed (isolated molecules, atoms numbered as in the SMILES, hydrogens last, from a machine-learned potential, ±0.4 kJ/mol)

O=C[C@]12CSC[C@]1(Cl)[C@@H](F)CC[C@@H](C(F)(F)F)N2

conformer	shape	ΔE (kJ/mol)
1	O1-C2-C3-C4 119°; C12-C13-C14-F15 -56°	0.0
2	O1-C2-C3-C4 130°; C12-C13-C14-F15 -65°	6.1
3	O1-C2-C3-C4 150°; C12-C13-C14-F15 -66°	11.4
4	O1-C2-C3-C4 -103°; C12-C13-C14-F15 53°	13.6

O=C[C@]12CSC[C@@]1(Cl)[C@H](F)CC[C@H](C(F)(F)F)N2

conformer	shape	ΔE (kJ/mol)
1	O1-C2-C3-C4 -108°; C12-C13-C14-F15 -55°; hydrogen bond N18-H···O1 2.04 Å	0.0
2	O1-C2-C3-C4 -106°; C12-C13-C14-F15 -68°	6.3
3	O1-C2-C3-C4 24°; C12-C13-C14-F15 56°	8.5
4	O1-C2-C3-C4 -16°; C12-C13-C14-F15 -176°	20.3
5	O1-C2-C3-C4 -23°; C12-C13-C14-F15 59°	30.8

O=C[C@]12CSC[C@@]1(Cl)[C@H](F)CC[C@@H](C(F)(F)F)N2

conformer	shape	ΔE (kJ/mol)
1	O1-C2-C3-C4 -89°; C12-C13-C14-F15 -65°	0.0
2	O1-C2-C3-C4 32°; C12-C13-C14-F15 64°	6.9
3	O1-C2-C3-C4 -107°; C12-C13-C14-F15 175°; hydrogen bond N18-H···O1 2.12 Å	10.8
4	O1-C2-C3-C4 -99°; C12-C13-C14-F15 -66°	11.5

O=C[C@]12NCCC[C@H]1CCO2

conformer	shape	ΔE (kJ/mol)
1	O1-C2-C3-N4 127°; C2 on C3 equatorial; O11 on C3 axial; C9 on C8 equatorial	0.0
2	O1-C2-C3-N4 -136°; C2 on C3 equatorial; O11 on C3 axial; C9 on C8 equatorial	3.6
3	O1-C2-C3-N4 -14°; C2 on C3 equatorial; O11 on C3 axial; C9 on C8 equatorial	8.1
4	O1-C2-C3-N4 106°; C2 on C3 equatorial; O11 on C3 axial; C9 on C8 equatorial	14.1
5	O1-C2-C3-N4 93°	15.3

O=C[C@H]1[C@H](C#Cc2n[nH]c(F)n2)[C@H]2[C@H]1CC[C@H]1NCC[C@@H]21

conformer	shape	ΔE (kJ/mol)
1	O1-C2-C3-C4 -2°; C4 on C13 equatorial; C3 on C14 equatorial; N18 on C17 equatorial; C20 on C21 axial	0.0
2	O1-C2-C3-C4 -1°; C4 on C13 equatorial; C3 on C14 equatorial; N18 on C17 equatorial; C20 on C21 axial	2.4
3	O1-C2-C3-C4 -5°	4.6
4	O1-C2-C3-C4 -5°	9.4
5	O1-C2-C3-C4 145°	17.4

O=C[C@H]1[C@H](C#Cc2n[nH]c(F)n2)[C@H]2[C@@H]3CCN[C@H]3CC[C@H]12

conformer	shape	ΔE (kJ/mol)
1	O1-C2-C3-C4 -106°; C4 on C13 equatorial; C15 on C14 equatorial; N17 on C18 equatorial; C3 on C21 equatorial	0.0
2	O1-C2-C3-C4 -61°; C4 on C13 equatorial; C15 on C14 equatorial; N17 on C18 equatorial; C3 on C21 equatorial	1.5